# Acidities, calculated (isolated molecules, 298.15 K, ±0.5 kcal/mol)

## CC(=O)Oc1cc[nH]n1

ion formed	atom	deprotonation enthalpy (kcal/mol)
CC(=O)Oc1cc[n-]n1	N	343.7
[CH2-]C(=O)Oc1cc[nH]n1	C	364.7

## CC(C)c1ncccc1S

ion formed	atom	deprotonation enthalpy (kcal/mol)
CC(C)c1ncccc1[S-]	S	333.8

## CC(=O)C=CC#N

ion formed	atom	deprotonation enthalpy (kcal/mol)
[CH2-]C(=O)C=CC#N	C	346.8

## NC1CC(=O)N(CO)C1

ion formed	atom	deprotonation enthalpy (kcal/mol)
NC1CC(=O)N(C[O-])C1	O	359.7
NC1[CH-]C(=O)N(CO)C1	C	363.7
[NH-]C1CC(=O)N(CO)C1	N	380.5

## CC(=O)CC=CC=COC(F)(F)F

ion formed	atom	deprotonation enthalpy (kcal/mol)
CC(=O)[CH-]C=CC=COC(F)(F)F	C	341.0
[CH2-]C(=O)CC=CC=COC(F)(F)F	C	360.1